Enthalpies of isomers of C13H19N (computed, isolated molecules, 298.15 K, machine-learned potential, ±0.01 eV)

| isomer | relative enthalpy (eV) |
| --- | --- |
| CC(C)c1cccc(/C=C\CCN)c1 | 0.093 |
| CC(C)c1cccc(/C=C/CCN)c1 | 0.000 |